**Reaction thermochemistry, calculated (gas phase, 298.15 K, ±4 kJ/mol)**

| reaction | type | ΔH (kJ/mol) | ΔG (kJ/mol) |
| --- | --- | --- | --- |
| CN(C)c1cocc1Cc1ccccc1Cl + Cl (hydrogen chloride) → CN(C)c1cocc1Cc1ccccc1 + ClCl (chlorine) | reverse of the chlorination of the aromatic ring | 123.2 | 118.9 |
| CN(C)c1cocc1Cc1cccc(Cl)c1 + Cl (hydrogen chloride) → CN(C)c1cocc1Cc1ccccc1 + ClCl (chlorine) | reverse of the chlorination of the aromatic ring | 124.3 | 119.8 |